Computed enthalpies of isomers (isolated molecules, 298.15 K, ±1.4 kJ/mol)

**C9H8F3NO**

{"isomer": "O/N=C(\\Cc1ccc(F)cc1)C(F)F", "delta_h_relative_to_the_lowest_isomer_listed_kj_per_mol": 0}
{"isomer": "O/N=C(/Cc1ccc(F)cc1)C(F)F", "delta_h_relative_to_the_lowest_isomer_listed_kj_per_mol": 12}

**C3H8N4O3**

{"isomer": "NCNC(=O)NC[N+](=O)[O-]", "delta_h_relative_to_the_lowest_isomer_listed_kj_per_mol": 0}
{"isomer": "NC(N)C(=O)NC[N+](=O)[O-]", "delta_h_relative_to_the_lowest_isomer_listed_kj_per_mol": 18}
{"isomer": "NCNC(=O)[C@@H](N)[N+](=O)[O-]", "delta_h_relative_to_the_lowest_isomer_listed_kj_per_mol": 23}
{"isomer": "NCNC(=O)CN[N+](=O)[O-]", "delta_h_relative_to_the_lowest_isomer_listed_kj_per_mol": 82}
{"isomer": "CN(C)NC(=O)N[N+](=O)[O-]", "delta_h_relative_to_the_lowest_isomer_listed_kj_per_mol": 191}